# Reaction energies (computed, isolated molecules, 298.15 K, ±0.6 kcal/mol)

reaction: type | ΔH (kcal/mol) | Gibbs energy of reaction (kcal/mol)
NCNC(=O)NCBr + ClCl -> NC(Cl)NC(=O)NCBr + Cl: chlorination of a saturated carbon | -32.3 | -31.4